# Calculated conformers (gas phase, atoms numbered as in the SMILES, hydrogens last, ±0.1 kcal/mol)

## CC(=O)CC(=O)[C@@H](O)Oc1ccccc1

conformer: shape | energy above the lowest (kcal/mol)
1: C1-C2-C4-C5 141°; C2-C4-C5-O6 147°; C4-C5-C7-O8 -168°; C5-C7-O8-H22 8°; C5-C7-O9-C10 163°; hydrogen bond O8-H···O6 2.04 Å | 0.00
2: C1-C2-C4-C5 -174°; C2-C4-C5-O6 110°; C4-C5-C7-O8 178°; C5-C7-O8-H22 14°; C5-C7-O9-C10 164°; hydrogen bond O8-H···O6 2.03 Å | 0.07
3: C1-C2-C4-C5 163°; C2-C4-C5-O6 131°; C4-C5-C7-O8 -170°; C5-C7-O8-H22 7°; C5-C7-O9-C10 165°; hydrogen bond O8-H···O6 2.02 Å | 0.11
4: C1-C2-C4-C5 -78°; C2-C4-C5-O6 30°; C4-C5-C7-O8 180°; C5-C7-O8-H22 14°; C5-C7-O9-C10 163°; hydrogen bond O8-H···O6 2.04 Å | 1.00

## O=C(O)C[C@@H](Cl)C[SiH3]

1: O1-C2-O3-H9 -1°; O1-C2-C4-C5 -13°; C2-C4-C5-Cl6 169°; C4-C5-C7-Si8 -178° | 0.00
2: O1-C2-O3-H9 0°; O1-C2-C4-C5 32°; C2-C4-C5-Cl6 68°; C4-C5-C7-Si8 -177° | 0.52
3: O1-C2-O3-H9 0°; O1-C2-C4-C5 -15°; C2-C4-C5-Cl6 158°; C4-C5-C7-Si8 64° | 0.54
4: O1-C2-O3-H9 0°; O1-C2-C4-C5 35°; C2-C4-C5-Cl6 67°; C4-C5-C7-Si8 70° | 0.62
5: O1-C2-O3-H9 -1°; O1-C2-C4-C5 -11°; C2-C4-C5-Cl6 172°; C4-C5-C7-Si8 -57° | 0.79